## Computed geometry of O=C(O)[C@H]1C(=O)OC[C@H]1c1cccs1, C9H8O4S (isolated molecules, Å, at the energy minimum)

22
O=C(O)[C@H]1C(=O)OC[C@H]1c1cccs1 C9H8O4S
O 2.5734 -0.3682 0.4319
C 1.9381 0.5943 0.7596
O 2.3823 1.8386 0.6014
C 0.5877 0.4360 1.4446
C -0.3138 1.6522 1.4851
O 0.0186 2.8096 1.4843
O -1.5924 1.2599 1.5216
C -1.6651 -0.1858 1.4885
C -0.3415 -0.6440 0.8701
C -0.3667 -0.6700 -0.6279
C 0.1346 -1.6521 -1.4341
C -0.0015 -1.3588 -2.8183
C -0.5972 -0.1519 -3.0369
S -1.0027 0.6307 -1.5685
H 1.7019 2.4693 0.9083
H 0.8091 0.1937 2.4899
H -1.7812 -0.5421 2.5115
H -2.5356 -0.4482 0.8970
H -0.0629 -1.6343 1.2225
H 0.6076 -2.5401 -1.0430
H 0.3324 -2.0098 -3.6108
H -0.8251 0.3209 -3.9768

Rotational constants (GHz): 0.920, 0.586, 0.488